**Proton affinities (calculated, gas phase, 298.15 K, ±1.9 kJ/mol)**

**C=CC1CCOO1**

ion formed: atom | proton affinity (kJ/mol)
C=CC1CCO[OH+]1: O | 788.6
C=CC1CC[OH+]O1: O | 773.9

**CP(C)N1C=CC=CC1**

C[PH+](C)N1C=CC=CC1: P | 948.5
CP(C)[NH+]1C=CC=CC1: N | 912.8